# Calculated heats of reaction (gas phase, 298.15 K, from a machine-learned potential, ±0.8 kcal/mol)

reaction                                                                                                                           type                                                            ΔH (kcal/mol)  Gibbs energy of reaction (kcal/mol)
Fc1cc(OCCl)cc(C2CC2)n1 + hydrogen chloride, Cl ⇌ COc1cc(F)nc(C2CC2)c1 + chlorine, ClCl                                             reverse of the chlorination of a saturated carbon               27.0           26.3
COc1cc([N+](=O)[O-])nc(F)c1Cl + hydrogen chloride, Cl ⇌ COc1cc(F)nc([N+](=O)[O-])c1 + chlorine, ClCl                               reverse of the chlorination of the aromatic ring                24.0           23.5
ethane, CC + COc1cc(N(C)C)cc(OC=O)n1 ⇌ COc1cc(N(C)C)cc(OC(C)=O)n1 + methane, C                                                     reverse of the exchange of groups with methane                  -9.5           -8.8
COc1cc(C(N)=O)nc(N)c1Cl + hydrogen chloride, Cl ⇌ COc1cc(N)nc(C(N)=O)c1 + chlorine, ClCl                                           reverse of the chlorination of the aromatic ring                28.1           27.5
COc1cc(N)nc(N(C)C)c1[N+](=O)[O-] + water, O ⇌ COc1cc(N)nc(N(C)C)c1 + nitric acid, O[N+](=O)[O-]                                    reverse of the nitration of the aromatic ring with nitric acid  22.2           20.3
COc1cc(OC)c(Cl)c(O)n1 + hydrogen chloride, Cl ⇌ COc1cc(O)nc(OC)c1 + chlorine, ClCl                                                 reverse of the chlorination of the aromatic ring                24.8           24.3
COc1cc(C(N)=O)nc(OC(C)=O)c1Cl + hydrogen chloride, Cl ⇌ COc1cc(OC(C)=O)nc(C(N)=O)c1 + chlorine, ClCl                               reverse of the chlorination of the aromatic ring                25.9           25.3
COc1cc([N+](=O)[O-])c(Cl)c(N(C)C)n1 + hydrogen chloride, Cl ⇌ COc1cc([N+](=O)[O-])cc(N(C)C)n1 + chlorine, ClCl                     reverse of the chlorination of the aromatic ring                17.5           16.6
O=S(=O)(CCl)c1cc(Br)cc(Br)n1 + hydrogen chloride, Cl ⇌ CS(=O)(=O)c1cc(Br)cc(Br)n1 + chlorine, ClCl                                 reverse of the chlorination of a saturated carbon               22.9           22.0
NC(=O)c1cc(S)nc(S(=O)(=O)CCl)c1 + hydrogen chloride, Cl ⇌ CS(=O)(=O)c1cc(C(N)=O)cc(S)n1 + chlorine, ClCl                           reverse of the chlorination of a saturated carbon               23.0           22.1
CS(=O)(=O)c1nc([N+](=O)[O-])cc(C=O)c1[N+](=O)[O-] + water, O ⇌ CS(=O)(=O)c1cc(C=O)cc([N+](=O)[O-])n1 + nitric acid, O[N+](=O)[O-]  reverse of the nitration of the aromatic ring with nitric acid  14.4           12.8
CS(=O)(=O)c1cc([N+](=O)[O-])nc(CO)c1[N+](=O)[O-] + water, O ⇌ CS(=O)(=O)c1cc(CO)nc([N+](=O)[O-])c1 + nitric acid, O[N+](=O)[O-]    reverse of the nitration of the aromatic ring with nitric acid  18.8           16.8